**Computed reaction thermochemistry (isolated molecules, 298.15 K, ±0.9 kcal/mol)**

reaction	heat of reaction (kcal/mol)
C=CC(OC(=O)CO)c1ccc([N+](=O)[O-])cc1 + ClCl ⇌ C=CC(Cl)(OC(=O)CO)c1ccc([N+](=O)[O-])cc1 + Cl	-25.4
C=CC(OC(=O)CO)c1ccc([N+](=O)[O-])cc1 + C ⇌ C=CCOC(=O)CO + Cc1ccc([N+](=O)[O-])cc1	3.7